**Deprotonation enthalpies of COCC=CN[N+](=O)[O-], computed (isolated molecules, 298.15 K, from a machine-learned potential, ±0.02 eV)**

| ion formed | atom | deprotonation enthalpy (eV) |
| --- | --- | --- |
| COCC=C[N-][N+](=O)[O-] | N | 14.399 |